**Proton affinities (calculated, isolated molecules, 298.15 K, from a machine-learned potential, ±0.6 kcal/mol)**

CC(C)N1CC(Cc2ccccc2)CC1=O

ion formed	atom	proton affinity (kcal/mol)
CC(C)N1CC(Cc2ccccc2)CC1=[OH+]	O	222.9

CC(C)N1CC(Cl)CC1=O

ion formed	atom	proton affinity (kcal/mol)
CC(C)N1CC(Cl)CC1=[OH+]	O	216.3